Computed forces (±0.009 eV/Å), one bond to hydrogen stretched or pressed. Atoms in the order of the SMILES, hydrogens last

molecule	bond	relaxed length (Å)	length (Å)	force on H, away from its neighbour (eV/Å)	energy above the relaxed shape (eV)
Cc1cccc(Cc2ccccc2)c1	C1–H16	1.090	1.415	-4.498	0.996
Nc1ccc([C@@H]2C(=O)NC(=O)[C@@H]2CC(=O)O)cc1	C18–H30	1.081	0.951	6.697	0.385
CS/C=C/c1cccc([SiH3])c1	Si10–H22	1.477	1.920	-3.164	0.969
C=CO[C@@H](/C=C\CF)P(C)C	C5–H16	1.084	0.996	3.862	0.154
COC(=O)COCOCP(C)C	C11–H24	1.089	1.002	3.750	0.151
C=CC[C@@H]1O[C@H]1CC	C2–H11	1.084	0.996	3.865	0.155